Computed conformers (isolated molecules, atoms numbered as in the SMILES, hydrogens last, machine-learned potential, ±0.4 kJ/mol)

CS(=O)(=O)COc1cccc(Cl)c1:

| conformer | shape | energy above the lowest (kJ/mol) |
| --- | --- | --- |
| 1 | C1-S2-C5-O6 54°; S2-C5-O6-C7 99°; C5-O6-C7-C8 -25° | 0.00 |
| 2 | C1-S2-C5-O6 55°; S2-C5-O6-C7 98°; C5-O6-C7-C8 158° | 1.05 |
| 3 | C1-S2-C5-O6 -59°; S2-C5-O6-C7 -173°; C5-O6-C7-C8 175° | 4.58 |

Cc1ccc(C2CC2)nc1:

| conformer | shape | energy above the lowest (kJ/mol) |
| --- | --- | --- |
| 1 | C4-C5-C6-C7 -146° | 0.00 |
| 2 | C4-C5-C6-C7 37° | 7.03 |

COc1ccc(C[C@@H](C=O)CC#N)cc1:

| conformer | shape | energy above the lowest (kJ/mol) |
| --- | --- | --- |
| 1 | C1-O2-C3-C4 0°; C5-C6-C7-C8 -99°; C6-C7-C8-C9 -71°; C7-C8-C9-O10 129°; C7-C8-C11-C12 58° | 0.00 |
| 2 | C1-O2-C3-C4 1°; C5-C6-C7-C8 104°; C6-C7-C8-C9 176°; C7-C8-C9-O10 133°; C7-C8-C11-C12 -52° | 2.31 |
| 3 | C1-O2-C3-C4 -180°; C5-C6-C7-C8 75°; C6-C7-C8-C9 64°; C7-C8-C9-O10 120°; C7-C8-C11-C12 63° | 4.38 |
| 4 | C1-O2-C3-C4 0°; C5-C6-C7-C8 76°; C6-C7-C8-C9 64°; C7-C8-C9-O10 120°; C7-C8-C11-C12 64° | 4.59 |
| 5 | C1-O2-C3-C4 -180°; C5-C6-C7-C8 100°; C6-C7-C8-C9 177°; C7-C8-C9-O10 -10°; C7-C8-C11-C12 -58° | 7.67 |

C=COC(=O)CCCl:

| conformer | shape | energy above the lowest (kJ/mol) |
| --- | --- | --- |
| 1 | C1-C2-O3-C4 180°; C2-O3-C4-O5 0°; O3-C4-C6-C7 -180°; C4-C6-C7-Cl8 -180° | 0.00 |
| 2 | C1-C2-O3-C4 178°; C2-O3-C4-O5 1°; O3-C4-C6-C7 -153°; C4-C6-C7-Cl8 71° | 0.91 |
| 3 | C1-C2-O3-C4 175°; C2-O3-C4-O5 -3°; O3-C4-C6-C7 -49°; C4-C6-C7-Cl8 -60° | 3.23 |